## Enthalpies of homolysis, computed (gas phase, 298.15 K, machine-learned potential, ±2 kJ/mol)

### C#CC(C)CCNC(C)=O

{"bond": "C-C", "radicals_formed": "[C]#C + C[CH]CCNC(C)=O", "enthalpy_of_homolysis_kj_per_mol": 521}
{"bond": "C-C", "radicals_formed": "C#C[CH]CCNC(C)=O + [CH3]", "enthalpy_of_homolysis_kj_per_mol": 329}
{"bond": "C-C", "radicals_formed": "C#C[CH]C + [CH2]CNC(C)=O", "enthalpy_of_homolysis_kj_per_mol": 332}
{"bond": "C-C", "radicals_formed": "C#CC([CH2])C + [CH2]NC(C)=O", "enthalpy_of_homolysis_kj_per_mol": 358}
{"bond": "C-N", "radicals_formed": "C#CC(C)C[CH2] + CC([NH])=O", "enthalpy_of_homolysis_kj_per_mol": 405}
{"bond": "C-N", "radicals_formed": "C#CC(C)CC[NH] + C[C]=O", "enthalpy_of_homolysis_kj_per_mol": 407}
{"bond": "C-C", "radicals_formed": "C#CC(C)CCN[C]=O + [CH3]", "enthalpy_of_homolysis_kj_per_mol": 369}
{"bond": "C-H", "radicals_formed": "[C]#CC(C)CCNC(C)=O + [H]", "enthalpy_of_homolysis_kj_per_mol": 556}
{"bond": "C-H", "radicals_formed": "C#C[C](C)CCNC(C)=O + [H]", "enthalpy_of_homolysis_kj_per_mol": 360}
{"bond": "C-H", "radicals_formed": "C#CC([CH2])CCNC(C)=O + [H]", "enthalpy_of_homolysis_kj_per_mol": 430}
{"bond": "C-H", "radicals_formed": "C#CC(C)[CH]CNC(C)=O + [H]", "enthalpy_of_homolysis_kj_per_mol": 423}
{"bond": "C-H", "radicals_formed": "C#CC(C)C[CH]NC(C)=O + [H]", "enthalpy_of_homolysis_kj_per_mol": 395}
{"bond": "N-H", "radicals_formed": "C#CC(C)CC[N]C(C)=O + [H]", "enthalpy_of_homolysis_kj_per_mol": 452}
{"bond": "C-H", "radicals_formed": "C#CC(C)CCNC([CH2])=O + [H]", "enthalpy_of_homolysis_kj_per_mol": 412}

### CN=C(C)CN

{"bond": "C-N", "radicals_formed": "[CH3] + CC(=[N])CN", "enthalpy_of_homolysis_kj_per_mol": 305}
{"bond": "C-C", "radicals_formed": "CN=[C]CN + [CH3]", "enthalpy_of_homolysis_kj_per_mol": 367}
{"bond": "C-C", "radicals_formed": "C[C]=NC + [CH2]N", "enthalpy_of_homolysis_kj_per_mol": 335}
{"bond": "C-N", "radicals_formed": "[CH2]C(C)=NC + [NH2]", "enthalpy_of_homolysis_kj_per_mol": 318}
{"bond": "C-H", "radicals_formed": "[CH2]N=C(C)CN + [H]", "enthalpy_of_homolysis_kj_per_mol": 369}
{"bond": "C-H", "radicals_formed": "[CH2]C(CN)=NC + [H]", "enthalpy_of_homolysis_kj_per_mol": 388}
{"bond": "C-H", "radicals_formed": "CN=C(C)[CH]N + [H]", "enthalpy_of_homolysis_kj_per_mol": 322}
{"bond": "N-H", "radicals_formed": "CN=C(C)C[NH] + [H]", "enthalpy_of_homolysis_kj_per_mol": 417}

### CC(C)N1CCC(N(C)C)CC1

{"bond": "C-C", "radicals_formed": "[CH3] + C[CH]N1CCC(N(C)C)CC1", "enthalpy_of_homolysis_kj_per_mol": 332}
{"bond": "C-N", "radicals_formed": "C[CH]C + CN(C)C1CC[N]CC1", "enthalpy_of_homolysis_kj_per_mol": 323}
{"bond": "C-N", "radicals_formed": "CC(C)N1CC[CH]CC1 + C[N]C", "enthalpy_of_homolysis_kj_per_mol": 320}
{"bond": "C-N", "radicals_formed": "C[N]C1CCN(C(C)C)CC1 + [CH3]", "enthalpy_of_homolysis_kj_per_mol": 318}
{"bond": "C-H", "radicals_formed": "[CH2]C(C)N1CCC(N(C)C)CC1 + [H]", "enthalpy_of_homolysis_kj_per_mol": 418}
{"bond": "C-H", "radicals_formed": "C[C](C)N1CCC(N(C)C)CC1 + [H]", "enthalpy_of_homolysis_kj_per_mol": 379}
{"bond": "C-H", "radicals_formed": "CC(C)N1[CH]CC(N(C)C)CC1 + [H]", "enthalpy_of_homolysis_kj_per_mol": 374}
{"bond": "C-H", "radicals_formed": "CC(C)N1C[CH]C(N(C)C)CC1 + [H]", "enthalpy_of_homolysis_kj_per_mol": 413}
{"bond": "C-H", "radicals_formed": "CC(C)N1CC[C](N(C)C)CC1 + [H]", "enthalpy_of_homolysis_kj_per_mol": 378}
{"bond": "C-H", "radicals_formed": "[CH2]N(C)C1CCN(C(C)C)CC1 + [H]", "enthalpy_of_homolysis_kj_per_mol": 376}

### CN(C)c1ccc2ccc(F)cc2n1

{"bond": "C-N", "radicals_formed": "[CH3] + C[N]c1ccc2ccc(F)cc2n1", "enthalpy_of_homolysis_kj_per_mol": 314}
{"bond": "C-N", "radicals_formed": "C[N]C + Fc1ccc2cc[c]nc2c1", "enthalpy_of_homolysis_kj_per_mol": 404}
{"bond": "C-F", "radicals_formed": "CN(C)c1ccc2cc[c]cc2n1 + [F]", "enthalpy_of_homolysis_kj_per_mol": 530}
{"bond": "C-H", "radicals_formed": "[CH2]N(C)c1ccc2ccc(F)cc2n1 + [H]", "enthalpy_of_homolysis_kj_per_mol": 378}
{"bond": "C-H", "radicals_formed": "CN(C)c1[c]cc2ccc(F)cc2n1 + [H]", "enthalpy_of_homolysis_kj_per_mol": 463}
{"bond": "C-H", "radicals_formed": "CN(C)c1c[c]c2ccc(F)cc2n1 + [H]", "enthalpy_of_homolysis_kj_per_mol": 470}
{"bond": "C-H", "radicals_formed": "CN(C)c1ccc2[c]cc(F)cc2n1 + [H]", "enthalpy_of_homolysis_kj_per_mol": 473}
{"bond": "C-H", "radicals_formed": "CN(C)c1ccc2c[c]c(F)cc2n1 + [H]", "enthalpy_of_homolysis_kj_per_mol": 484}
{"bond": "C-H", "radicals_formed": "CN(C)c1ccc2ccc(F)[c]c2n1 + [H]", "enthalpy_of_homolysis_kj_per_mol": 491}

### C1Cc2[nH]nnc2S1

{"bond": "C-H", "radicals_formed": "[CH]1Cc2[nH]nnc2S1 + [H]", "enthalpy_of_homolysis_kj_per_mol": 379}
{"bond": "C-H", "radicals_formed": "[CH]1CSc2nn[nH]c21 + [H]", "enthalpy_of_homolysis_kj_per_mol": 348}
{"bond": "N-H", "radicals_formed": "C1CC2=C(N=N[N]2)S1 + [H]", "enthalpy_of_homolysis_kj_per_mol": 378}

### FC(F)(F)c1ccc(C2COCO2)cc1

{"bond": "C-F", "radicals_formed": "[F] + F[C](F)c1ccc(C2COCO2)cc1", "enthalpy_of_homolysis_kj_per_mol": 499}
{"bond": "C-C", "radicals_formed": "F[C](F)F + [c]1ccc(C2COCO2)cc1", "enthalpy_of_homolysis_kj_per_mol": 463}
{"bond": "C-C", "radicals_formed": "FC(F)(F)c1cc[c]cc1 + [CH]1COCO1", "enthalpy_of_homolysis_kj_per_mol": 418}
{"bond": "C-H", "radicals_formed": "FC(F)(F)c1[c]cc(C2COCO2)cc1 + [H]", "enthalpy_of_homolysis_kj_per_mol": 477}
{"bond": "C-H", "radicals_formed": "FC(F)(F)c1c[c]c(C2COCO2)cc1 + [H]", "enthalpy_of_homolysis_kj_per_mol": 477}
{"bond": "C-H", "radicals_formed": "FC(F)(F)c1ccc([C]2COCO2)cc1 + [H]", "enthalpy_of_homolysis_kj_per_mol": 343}
{"bond": "C-H", "radicals_formed": "FC(F)(F)c1ccc(C2[CH]OCO2)cc1 + [H]", "enthalpy_of_homolysis_kj_per_mol": 399}
{"bond": "C-H", "radicals_formed": "FC(F)(F)c1ccc(C2CO[CH]O2)cc1 + [H]", "enthalpy_of_homolysis_kj_per_mol": 392}